Bonds broken and formed (calculated, isolated molecules, 298.15 K, bond dissociation enthalpies in kcal/mol, ±0.5 kcal/mol)

Nc1cocc1S + [H][H] -> Sc1ccoc1 + N; broken C-N in Nc1cocc1S 109.9, H-H in [H][H] 104.1; formed C-H in Sc1ccoc1 119.6, N-H in N 107.2; ΔH 214.0 - 226.8 = -12.8 kcal/mol

Nc1cocc1[N+](=O)[O-] + ClCl -> O=[N+]([O-])c1cocc1Cl + NCl; broken C-N in Nc1cocc1[N+](=O)[O-] 112.0, Cl-Cl in ClCl 57.8; formed C-Cl in O=[N+]([O-])c1cocc1Cl 99.2, N-Cl in NCl 61.3; ΔH 169.8 - 160.5 = 9.3 kcal/mol